Effects of one substituent (calculated, isolated molecules, 298.15 K, from a machine-learned potential, ±0.5 kcal/mol)

Bond dissociation enthalpy:

substituent	molecule	product	bond dissociation enthalpy (kcal/mol)
amino	NC(Br)NC(=O)c1ccccc1	NC(Br)NC(=O)c1[c]cccc1 + [H]	111.3
chloro	O=C(NC(Cl)Br)c1ccccc1	O=C(NC(Cl)Br)c1[c]cccc1 + [H]	111.0
ethyl	CCC(Br)NC(=O)c1ccccc1	CCC(Br)NC(=O)c1[c]cccc1 + [H]	110.6
vinyl	C=CC(Br)NC(=O)c1ccccc1	C=CC(Br)NC(=O)c1[c]cccc1 + [H]	110.8
aminomethyl	NCC(Br)NC(=O)c1ccccc1	NCC(Br)NC(=O)c1[c]cccc1 + [H]	113.5

Loss of hydrogen from the alcohol:

substituent	molecule	product	reaction enthalpy (kcal/mol)
azidocarbonyl	CCCC(O)CC(=O)N=[N+]=[N-]	CCCC(=O)CC(=O)N=[N+]=[N-] + [H][H]	17.4
aminomethyl	CCCC(O)CCN	CCCC(=O)CCN + [H][H]	14.9
methylthio	CCCC(O)CSC	CCCC(=O)CSC + [H][H]	14.8
ethyl	CCCC(O)CCC	CCCC(=O)CCC + [H][H]	12.8
carboxy	CCCC(O)CC(=O)O	CCCC(=O)CC(=O)O + [H][H]	17.6

Proton affinity:

substituent	molecule	product	proton affinity (kcal/mol)
carboxy	O=C(O)CNC(=O)NCCO	O=C(O)CNC(=[OH+])NCCO	224.5
hydroxymethyl	O=C(NCCO)NCCO	OCCNC(=[OH+])NCCO	233.1
formyl	O=CCNC(=O)NCCO	O=CCNC(=[OH+])NCCO	223.5
carbamoyl	NC(=O)CNC(=O)NCCO	NC(=O)CNC(=[OH+])NCCO	232.7
isopropyl	CC(C)CNC(=O)NCCO	CC(C)CNC(=[OH+])NCCO	230.2